## Geometry and vibrations of N[C@H](NCn1nc(F)c2c(C(F)(F)F)cnnc21)[C@H]1CCSC1, C12H14F4N6S, computed (gas phase, Å, at the energy minimum)

Harmonic vibrations (cm^-1): 13, 19, 26, 33, 50, 72, 100, 109, 131, 141, 169, 176, 198, 237, 258, 282, 292, 302, 314, 331, 360, 383, 394, 422, 463, 498, 513, 549, 564, 570, 593, 597, 610, 652, 660, 675, 706, 718, 744, 764, 794, 808, 828, 840, 859, 896, 906, 916, 928, 933, 1004, 1031, 1050, 1074, 1082, 1094, 1107, 1125, 1152, 1164, 1171, 1198, 1201, 1206, 1223, 1233, 1239, 1252, 1255, 1281, 1309, 1312, 1343, 1350, 1359, 1367, 1381, 1400, 1423, 1430, 1473, 1478, 1488, 1498, 1505, 1508, 1531, 1561, 1612, 1645, 1646, 2937, 3024, 3032, 3042, 3066, 3091, 3094, 3117, 3128, 3170, 3230, 3501, 3562, 3602
Zero-point energy: 174.1 kcal/mol
Entropy at 298.15 K (vibrations below 60 cm^-1 counted as 60): 623.9 J/(mol K)
Rotational constants (GHz): 0.377, 0.133, 0.117

37
C12H14F4N6S
N 2.238 -2.239 -0.735
C 1.539 -1.251 0.065
N 2.187 0.027 -0.187
C 2.028 0.526 -1.517
N 0.622 0.773 -1.886
N 0.061 0.211 -2.983
C -1.191 0.585 -2.994
F -2.001 0.194 -3.954
C -1.518 1.407 -1.890
C -2.585 2.093 -1.318
C -3.951 2.096 -1.942
F -4.432 0.855 -2.039
F -3.908 2.607 -3.174
F -4.817 2.816 -1.232
C -2.307 2.766 -0.142
N -1.096 2.794 0.465
N -0.071 2.158 -0.058
C -0.293 1.495 -1.198
C 1.517 -1.510 1.570
C 0.665 -0.514 2.356
C 0.585 -1.039 3.781
S 0.423 -2.849 3.639
C 0.931 -2.883 1.891
H 3.163 -2.401 -0.355
H 1.739 -3.118 -0.749
H 0.494 -1.254 -0.285
H 1.888 0.725 0.479
H 2.385 -0.198 -2.242
H 2.572 1.462 -1.613
H -3.074 3.323 0.372
H 2.548 -1.466 1.938
H -0.336 -0.477 1.917
H 1.068 0.499 2.347
H 1.490 -0.801 4.336
H -0.272 -0.647 4.323
H 1.651 -3.685 1.747
H 0.058 -3.080 1.266